Calculated positions (Å), a molecule relaxed and distorted. Atoms in the order of the SMILES, hydrogens last

**C=C[C@@H](O/C=C/P(C)C)C(=O)O**

0.397 eV higher:
| atom | x (Å) | y (Å) | z (Å) |
| --- | --- | --- | --- |
| C1 | -0.254 | -3.787 | -1.948 |
| C2 | 0.740 | -2.952 | -1.520 |
| C3 | 0.496 | -1.627 | -0.800 |
| O4 | -0.906 | -1.366 | -0.778 |
| C5 | -1.258 | -0.169 | -0.333 |
| C6 | -0.475 | 0.833 | 0.039 |
| P7 | -1.254 | 2.381 | 0.561 |
| C8 | -0.358 | 2.631 | 2.185 |
| C9 | -0.263 | 3.576 | -0.447 |
| C10 | 1.135 | -1.714 | 0.539 |
| O11 | 2.275 | -1.480 | 0.704 |
| O12 | 0.307 | -2.149 | 1.510 |
| H13 | -0.022 | -4.695 | -2.442 |
| H14 | -1.246 | -3.533 | -1.827 |
| H15 | 1.734 | -3.200 | -1.603 |
| H16 | 1.000 | -0.850 | -1.352 |
| H17 | -2.361 | -0.079 | -0.279 |
| H18 | 0.606 | 0.775 | -0.019 |
| H19 | -0.565 | 3.627 | 2.558 |
| H20 | -0.700 | 1.902 | 2.852 |
| H21 | 0.741 | 2.500 | 2.075 |
| H22 | -0.486 | 4.636 | -0.109 |
| H23 | 0.773 | 3.398 | -0.379 |
| H24 | -0.573 | 3.529 | -1.472 |
| H25 | 0.829 | -2.137 | 2.319 |

Relaxed:
| atom | x (Å) | y (Å) | z (Å) |
| --- | --- | --- | --- |
| C1 | -0.239 | -3.770 | -1.948 |
| C2 | 0.726 | -2.966 | -1.512 |
| C3 | 0.484 | -1.653 | -0.823 |
| O4 | -0.897 | -1.403 | -0.756 |
| C5 | -1.264 | -0.166 | -0.337 |
| C6 | -0.475 | 0.854 | 0.024 |
| P7 | -1.240 | 2.398 | 0.566 |
| C8 | -0.358 | 2.623 | 2.163 |
| C9 | -0.274 | 3.591 | -0.446 |
| C10 | 1.146 | -1.712 | 0.550 |
| O11 | 2.310 | -1.466 | 0.724 |
| O12 | 0.314 | -2.123 | 1.513 |
| H13 | 0.007 | -4.700 | -2.437 |
| H14 | -1.279 | -3.512 | -1.828 |
| H15 | 1.771 | -3.224 | -1.628 |
| H16 | 0.994 | -0.854 | -1.369 |
| H17 | -2.342 | -0.082 | -0.319 |
| H18 | 0.608 | 0.770 | 0.017 |
| H19 | -0.577 | 3.616 | 2.559 |
| H20 | -0.713 | 1.884 | 2.879 |
| H21 | 0.723 | 2.520 | 2.049 |
| H22 | -0.487 | 4.604 | -0.107 |
| H23 | 0.800 | 3.413 | -0.370 |
| H24 | -0.574 | 3.511 | -1.489 |
| H25 | 0.835 | -2.160 | 2.324 |